**Calculated effects of one substituent (isolated molecules, 298.15 K, ±2 kJ/mol)**

**Bond dissociation enthalpy**

substituent: molecule | product | bond dissociation enthalpy (kJ/mol)
acetyl: CC(=O)C1=CC(c2ccccc2)C1 | CC(=O)C1=C[C](c2ccccc2)C1 + [H] | 325
propynyl: CC#CC1=CC(c2ccccc2)C1 | CC#CC1=C[C](c2ccccc2)C1 + [H] | 325
dihydroxyboryl: OB(O)C1=CC(c2ccccc2)C1 | OB(O)C1=C[C](c2ccccc2)C1 + [H] | 328
methoxycarbonyl: COC(=O)C1=CC(c2ccccc2)C1 | COC(=O)C1=C[C](c2ccccc2)C1 + [H] | 328
dimethylamino: CN(C)C1=CC(c2ccccc2)C1 | CN(C)C1=C[C](c2ccccc2)C1 + [H] | 335
H: C1=CC(c2ccccc2)C1 | C1=C[C](c2ccccc2)C1 + [H] | 338
hydroxymethyl: OCC1=CC(c2ccccc2)C1 | OCC1=C[C](c2ccccc2)C1 + [H] | 339
phenoxy: C1=C(Oc2ccccc2)CC1c1ccccc1 | C1=C(Oc2ccccc2)C[C]1c1ccccc1 + [H] | 344

**Oxidation of the sulfur atom with hydrogen peroxide with OO**

substituent: molecule | product | reaction enthalpy (kJ/mol)
methoxymethyl: COCCSCOC(C)=O | COCCS(=O)COC(C)=O + O | -211
carboxy: CC(=O)OCSCC(=O)O | CC(=O)OCS(=O)CC(=O)O + O | -210
hydroxymethyl: CC(=O)OCSCCO | CC(=O)OCS(=O)CCO + O | -206
ethyl: CCCSCOC(C)=O | CCCS(=O)COC(C)=O + O | -203
tert-butyl: CC(=O)OCSCC(C)(C)C | CC(=O)OCS(=O)CC(C)(C)C + O | -200
methylsulfonyl: CC(=O)OCSCS(C)(=O)=O | CC(=O)OCS(=O)CS(C)(=O)=O + O | -195
cyano: CC(=O)OCSCC#N | CC(=O)OCS(=O)CC#N + O | -195
methoxy: COCSCOC(C)=O | COCS(=O)COC(C)=O + O | -195

**Proton affinity**

substituent: molecule | product | proton affinity (kJ/mol)
fluoro: CC(=O)OCOC(=O)C(N)F | CC(=O)OCOC(=O)C([NH3+])F | 877
hydroxy: CC(=O)OCOC(=O)C(N)O | CC(=O)OCOC(=O)C([NH3+])O | 914
methylthio: CSC(N)C(=O)OCOC(C)=O | CSC([NH3+])C(=O)OCOC(C)=O | 915
methoxycarbonyl: COC(=O)C(N)C(=O)OCOC(C)=O | COC(=O)C([NH3+])C(=O)OCOC(C)=O | 933
methyl: CC(=O)OCOC(=O)C(C)N | CC(=O)OCOC(=O)C(C)[NH3+] | 935
vinyl: C=CC(N)C(=O)OCOC(C)=O | C=CC([NH3+])C(=O)OCOC(C)=O | 936
amino: CC(=O)OCOC(=O)C(N)N | CC(=O)OCOC(=O)C(N)[NH3+] | 940
dimethylamino: CC(=O)OCOC(=O)C(N)N(C)C | CC(=O)OCOC(=O)C([NH3+])N(C)C | 942